Calculated forces (±9 meV/Å), one bond to hydrogen stretched or pressed. Atoms in the order of the SMILES, hydrogens last

| molecule | bond | relaxed length (Å) | length (Å) | force on H, away from its neighbour (meV/Å) | energy above the relaxed shape (meV) |
| --- | --- | --- | --- | --- | --- |
| C=C[C@@H](O)[C@H](O)Cc1ccccc1 | C1–H14 | 1.080 | 1.404 | -4827 | 1048 |
| CS[C@@H]1COC(=O)[C@@H]1OC(F)(F)F | C1–H16 | 1.087 | 1.195 | -2685 | 161 |
| O/C(=C\F)C[C@@H]1CO1 | C7–H15 | 1.082 | 1.406 | -4612 | 1014 |
| COCCC(=O)[C@@H](O)CF | C9–H21 | 1.088 | 0.957 | 6470 | 371 |